Distorted molecules, computed positions (Å) and forces (kJ/mol/Å, ±0.9). Atoms in the order of the SMILES, hydrogens last

# CC(=O)C/N=C/C=C\O

Energy above the relaxed shape: 107.9 kJ/mol

18
positions, forces
C 0.330 2.415 0.036 1.4 -1.4 0.6
C 0.631 1.704 1.324 -22.0 -9.4 -22.3
O 0.627 2.263 2.397 5.9 -9.9 -7.2
C 0.990 0.225 1.248 -99.9 -117.6 -41.8
N 0.252 -0.570 0.179 975.6 1267.7 -241.9
C -0.422 -1.449 0.422 -761.5 -1005.6 344.5
C -1.123 -2.172 -0.608 -54.1 -60.6 -50.7
C -1.013 -1.830 -1.913 -12.8 -20.1 31.7
O -0.273 -0.827 -2.367 23.1 29.2 -9.8
H 0.235 3.479 0.224 -0.6 0.5 -1.7
H 1.115 2.224 -0.696 0.4 0.0 0.4
H -0.595 2.025 -0.389 -0.4 -0.9 0.8
H 2.073 0.184 1.097 -16.9 -20.1 -27.8
H 0.766 -0.226 2.219 7.4 7.0 9.3
H -0.556 -1.769 1.458 -27.6 -39.4 29.0
H -1.750 -3.005 -0.335 -2.6 -2.3 -4.6
H -1.538 -2.367 -2.692 0.5 0.3 1.2
H 0.162 -0.425 -1.570 -15.9 -17.6 -9.9

# N=C(CF)CCF

Energy above the relaxed shape: 13.3 kJ/mol

14
positions, forces
N 1.640 0.746 0.650 39.2 -108.9 -19.6
C 0.761 0.119 -0.042 65.8 -10.5 -29.9
C 0.904 -1.335 -0.495 -61.7 80.2 -67.9
F 2.071 -1.848 -0.027 57.7 -34.6 7.9
C -0.499 0.826 -0.488 0.1 -3.8 65.1
C -1.562 0.677 0.617 -51.2 78.0 -182.8
F -1.933 -0.641 0.727 -5.1 -47.7 13.8
H 2.455 0.105 0.858 -112.9 73.3 -22.6
H 0.074 -1.921 -0.087 6.2 5.2 -20.9
H 0.898 -1.375 -1.624 -0.5 -3.7 110.4
H -0.252 1.892 -0.597 -18.1 -30.1 0.1
H -0.892 0.434 -1.439 16.0 9.4 35.0
H -1.172 1.012 1.552 15.1 22.3 64.7
H -2.463 1.250 0.305 49.3 -29.1 46.9